## Bond dissociation enthalpies (computed, isolated molecules, 298.15 K, ±0.5 kcal/mol)

### COC1CCCNCC1

bond: radicals formed | bond dissociation enthalpy (kcal/mol)
- C-O: methyl radical, [CH3] + [O]C1CCCNCC1 | 83.8
- C-O: methoxy radical, C[O] + [CH]1CCCNCC1 | 83.9
- C-H: COC1CC[CH]NCC1 + hydrogen atom, [H] | 89.5
- C-H: COC1C[CH]NCCC1 + hydrogen atom, [H] | 89.8
- N-H: COC1CCC[N]CC1 + hydrogen atom, [H] | 93.5
- C-H: CO[C]1CCCNCC1 + hydrogen atom, [H] | 93.6
- C-H: [CH2]OC1CCCNCC1 + hydrogen atom, [H] | 95.7
- C-H: COC1C[CH]CNCC1 + hydrogen atom, [H] | 96.0
- C-H: COC1[CH]CCNCC1 + hydrogen atom, [H] | 97.7
- C-H: COC1[CH]CNCCC1 + hydrogen atom, [H] | 98.0

### CC=CP

- P-H: CC=C[PH] + hydrogen atom, [H] | 75.4
- C-P: [CH]=CC + [PH2] | 81.7
- C-H: [CH2]C=CP + hydrogen atom, [H] | 85.9
- C-C: methyl radical, [CH3] + [CH]=CP | 99.8
- C-H: CC=[C]P + hydrogen atom, [H] | 103.1
- C-H: C[C]=CP + hydrogen atom, [H] | 106.3

### C#CCNC(=O)C(CNC(C)=O)C(C)C

- C-C: C#CCNC(=O)[CH]C(C)C + [CH2]NC(C)=O | 80.4
- C-H: C#C[CH]NC(=O)C(CNC(C)=O)C(C)C + hydrogen atom, [H] | 82.1
- C-C: C#CCNC(=O)[CH]CNC(C)=O + isopropyl radical, C[CH]C | 84.2
- C-N: C#C[CH2] + CC(=O)NCC(C([NH])=O)C(C)C | 84.3
- C-C: C#CCNC(=O)C([CH]C)CNC(C)=O + methyl radical, [CH3] | 88.4
- C-C: C#CCNC(=O)C(CN[C]=O)C(C)C + methyl radical, [CH3] | 89.7
- C-C: C#CCN[C]=O + CC(=O)NC[CH]C(C)C | 90.4
- C-H: C#CCNC(=O)C([CH]NC(C)=O)C(C)C + hydrogen atom, [H] | 92.5
- C-H: C#CCNC(=O)[C](CNC(C)=O)C(C)C + hydrogen atom, [H] | 93.3
- C-H: C#CCNC(=O)C(CNC(C)=O)[C](C)C + hydrogen atom, [H] | 96.2
- C-N: C#CCNC(=O)C(C[NH])C(C)C + acetyl radical, C[C]=O | 98.3
- C-H: C#CCNC(=O)C(CNC([CH2])=O)C(C)C + hydrogen atom, [H] | 98.6
- C-N: C#CC[NH] + CC(=O)NCC([C]=O)C(C)C | 98.7
- C-N: C#CCNC(=O)C([CH2])C(C)C + CC([NH])=O | 99.2
- C-H: C#CCNC(=O)C(CNC(C)=O)C([CH2])C + hydrogen atom, [H] | 102.0
- N-H: C#CCNC(=O)C(C[N]C(C)=O)C(C)C + hydrogen atom, [H] | 109.9
- N-H: C#CC[N]C(=O)C(CNC(C)=O)C(C)C + hydrogen atom, [H] | 110.0
- C-C: [C]#C + [CH2]NC(=O)C(CNC(C)=O)C(C)C | 116.2
- C-H: [C]#CCNC(=O)C(CNC(C)=O)C(C)C + hydrogen atom, [H] | 133.0